Bond dissociation enthalpies of CC=C=Cc1ccc(F)cc1 (calculated, isolated molecules, 298.15 K, ±2 kJ/mol)

bond	radicals formed	bond dissociation enthalpy (kJ/mol)
C-C	methyl radical, [CH3] + [CH]=C=Cc1ccc(F)cc1	309.1
C-C	[CH]=C=CC + Fc1cc[c]cc1	401.4
C-F	CC=C=Cc1cc[c]cc1 + fluorine atom, [F]	530.0
C-H	[CH2]C=C=Cc1ccc(F)cc1 + hydrogen atom, [H]	373.1
C-H	C[C]=C=Cc1ccc(F)cc1 + hydrogen atom, [H]	339.5
C-H	CC=C=[C]c1ccc(F)cc1 + hydrogen atom, [H]	359.9
C-H	CC=C=Cc1[c]cc(F)cc1 + hydrogen atom, [H]	473.8
C-H	CC=C=Cc1c[c]c(F)cc1 + hydrogen atom, [H]	480.8